Calculated reaction energies (gas phase, 298.15 K, ±0.6 kcal/mol):

reaction	type	ΔH (kcal/mol)
C1CC2CSCOC2C1 + chlorine, ClCl -> ClC12CCCC1OCSC2 + hydrogen chloride, Cl	chlorination of a saturated carbon	-33.4
C1CC2CSCOC2C1 + chlorine, ClCl -> ClC1CC2CSCOC2C1 + hydrogen chloride, Cl	chlorination of a saturated carbon	-29.8
C1CC2CSCOC2C1 + hydrogen peroxide, OO -> O=S1COC2CCCC2C1 + water, O	oxidation of the sulfur atom with hydrogen peroxide	-49.6
CN(CC#N)[N+](=O)[O-] + chlorine, ClCl -> N#CCN(CCl)[N+](=O)[O-] + hydrogen chloride, Cl	chlorination of a saturated carbon	-27.7
CN(CC#N)[N+](=O)[O-] + methane, C -> acetonitrile, CC#N + CN(C)[N+](=O)[O-]	exchange of groups with methane	-2.8
CN(CC#N)[N+](=O)[O-] + chlorine, ClCl -> CN(C(Cl)C#N)[N+](=O)[O-] + hydrogen chloride, Cl	chlorination of a saturated carbon	-24.6
CN(CC#N)[N+](=O)[O-] + water, O -> CN(CC(N)=O)[N+](=O)[O-]	addition of water to the C≡N bond	-22.2